Computed positions (pm) and forces (nN, ±0.014), a distorted molecule. Atoms in the order of the SMILES, hydrogens last

# COC[C@H]1O[C@@H]1CC#N

Energy above the relaxed shape: 442 zJ

{"atoms": ["C", "O", "C", "C", "O", "C", "C", "C", "N", "H", "H", "H", "H", "H", "H", "H", "H", "H"],
 "positions": [[-127.9, -206.9, 160.0], [-78.3, -79.3, 212.2], [-84.0, 20.2, 121.3], [26.9, -1.7, 24.2], [-2.4, -61.4, -92.4], [18.2, 61.9, -105.9], [142.6, 105.7, -192.7], [177.7, 256.1, -171.7], [191.6, 355.1, -140.4], [-217.0, -195.2, 118.1], [-124.7, -275.3, 249.8], [-52.0, -255.8, 92.4], [-174.0, 19.6, 70.2], [-68.5, 114.0, 181.6], [133.4, -21.0, 47.4], [-76.4, 108.1, -141.5], [127.1, 84.4, -290.5], [223.5, 43.7, -154.1]],
 "forces": [[9.347, -1.632, 5.11], [-1.645, -4.892, 2.649], [4.56, 2.114, 1.644], [3.116, 4.295, 2.033], [-2.308, -15.157, -3.3], [0.371, 12.177, -5.046], [0.493, 3.038, 6.958], [-5.307, -31.123, -8.15], [4.085, 27.148, 8.018], [-6.163, 0.525, -2.822], [-1.018, 1.345, -1.531], [-1.377, 1.329, 0.291], [-3.14, 0.641, -1.928], [-0.365, -0.993, -1.511], [-1.472, 0.279, 1.646], [1.189, 1.272, 1.059], [-0.841, -0.786, -4.734], [0.478, 0.418, -0.388]]}